# Isomers, computed (isolated molecules, 298.15 K, ±0.03 eV)

## C11H10FNO3

| isomer | relative enthalpy (eV) |
| --- | --- |
| O=C(O)CCC(=O)/N=C/c1ccc(F)cc1 | 0.000 |
| O=C(O)C/C=N\C(=O)Cc1ccc(F)cc1 | 0.249 |
| CC(=O)O/C=N\C(=O)Cc1ccc(F)cc1 | 0.394 |
| COC(=O)/C=N\C(=O)Cc1ccc(F)cc1 | 0.949 |

## C8H11BN6O3

| isomer | relative enthalpy (eV) |
| --- | --- |
| OB(OCOc1nc2c([nH]1)CCC2)c1nn[nH]n1 | 0.000 |
| C=C(B(O)O)n1nccc1C[C@H](O)c1nnn[nH]1 | 0.130 |